Computed conformers (gas phase, atoms numbered as in the SMILES, hydrogens last, machine-learned potential, ±0.004 eV)

CC(=O)Nc1cc(C(C)(C)C)cc(C(C)(C)C)c1:

conformer: shape | relative energy (eV)
1: C1-C2-N4-C5 -179°; C2-N4-C5-C6 3°; C6-C7-C8-C9 -179°; C12-C13-C14-C15 -178° | 0.000
2: C1-C2-N4-C5 -177°; C2-N4-C5-C6 0°; C6-C7-C8-C9 -120°; C12-C13-C14-C15 1° | 0.018
3: C1-C2-N4-C5 178°; C2-N4-C5-C6 -176°; C6-C7-C8-C9 -177°; C12-C13-C14-C15 0° | 0.019
4: C1-C2-N4-C5 -3°; C2-N4-C5-C6 -132°; C6-C7-C8-C9 -1°; C12-C13-C14-C15 -61° | 0.103

CC(=O)Nc1cc(C(C)=O)cc(N(C)C)c1:

1: C1-C2-N4-C5 -178°; C2-N4-C5-C6 179°; C6-C7-C8-C9 -179°; C11-C12-N13-C14 -164° | 0.000
2: C1-C2-N4-C5 -176°; C2-N4-C5-C6 177°; C6-C7-C8-C9 180°; C11-C12-N13-C14 164° | 0.001
3: C1-C2-N4-C5 -177°; C2-N4-C5-C6 177°; C6-C7-C8-C9 2°; C11-C12-N13-C14 -16° | 0.019
4: C1-C2-N4-C5 -178°; C2-N4-C5-C6 178°; C6-C7-C8-C9 -2°; C11-C12-N13-C14 16° | 0.021
5: C1-C2-N4-C5 -177°; C2-N4-C5-C6 -2°; C6-C7-C8-C9 -2°; C11-C12-N13-C14 17° | 0.029

CC(=O)Nc1cc(C)cc(C=O)c1:

1: C1-C2-N4-C5 179°; C2-N4-C5-C6 4°; C9-C10-C11-O12 -179° | 0.000
2: C1-C2-N4-C5 -176°; C2-N4-C5-C6 -3°; C9-C10-C11-O12 0° | 0.031
3: C1-C2-N4-C5 178°; C2-N4-C5-C6 -178°; C9-C10-C11-O12 -180° | 0.072
4: C1-C2-N4-C5 2°; C2-N4-C5-C6 -46°; C9-C10-C11-O12 -180° | 0.150
5: C1-C2-N4-C5 1°; C2-N4-C5-C6 180°; C9-C10-C11-O12 -179° | 0.166

CC(=O)Nc1cc(C=O)cc(-c2ccccc2)c1:

1: C1-C2-N4-C5 178°; C2-N4-C5-C6 -1°; C6-C7-C8-O9 -178°; C10-C11-C12-C13 -39° | 0.000
2: C1-C2-N4-C5 -177°; C2-N4-C5-C6 -4°; C6-C7-C8-O9 -179°; C10-C11-C12-C13 -38° | 0.001
3: C1-C2-N4-C5 176°; C2-N4-C5-C6 -171°; C6-C7-C8-O9 -179°; C10-C11-C12-C13 145° | 0.010
4: C1-C2-N4-C5 -177°; C2-N4-C5-C6 -1°; C6-C7-C8-O9 0°; C10-C11-C12-C13 -140° | 0.047
5: C1-C2-N4-C5 0°; C2-N4-C5-C6 -5°; C6-C7-C8-O9 0°; C10-C11-C12-C13 -38° | 0.148

CC(=O)Nc1cc(N(C)C)cc([N+](=O)[O-])c1:

1: C1-C2-N4-C5 179°; C2-N4-C5-C6 0°; C6-C7-N8-C9 16°; C11-C12-N13-O14 -179° | 0.000
2: C1-C2-N4-C5 -177°; C2-N4-C5-C6 -2°; C6-C7-N8-C9 166°; C11-C12-N13-O14 180° | 0.001
3: C1-C2-N4-C5 -177°; C2-N4-C5-C6 178°; C6-C7-N8-C9 -15°; C11-C12-N13-O14 -3° | 0.092

CC(=O)Nc1cc(N)cc(-c2ccccc2)c1:

1: C1-C2-N4-C5 -177°; C2-N4-C5-C6 -7°; C6-C7-N8-H23 25°; C9-C10-C11-C12 -40° | 0.000
2: C1-C2-N4-C5 -178°; C2-N4-C5-C6 -2°; C6-C7-N8-H23 25°; C9-C10-C11-C12 -139° | 0.002
3: C1-C2-N4-C5 -178°; C2-N4-C5-C6 176°; C6-C7-N8-H23 158°; C9-C10-C11-C12 36° | 0.037
4: C1-C2-N4-C5 1°; C2-N4-C5-C6 136°; C6-C7-N8-H23 158°; C9-C10-C11-C12 -141° | 0.115